Reaction enthalpies from bond strengths, calculated (gas phase, 298.15 K, bond dissociation enthalpies in kJ/mol, from a machine-learned potential, ±2 kJ/mol)

CSCOC(=O)C(N)CN + CCl (chloromethane) -> C (methane) + NCC(N)C(=O)OCSCCl: ΔH -13.3 kJ/mol
  broken: H-C in CSCOC(=O)C(N)CN 397.2, C-Cl in CCl (chloromethane) 349.7
  formed: H-C in C (methane) 438.0, C-Cl in NCC(N)C(=O)OCSCCl 322.2

O=C(O)CCC(=O)F + CCl (chloromethane) -> CCC(=O)O (propionic acid) + O=C(F)CCl: ΔH 24.1 kJ/mol
  broken: C-C in O=C(O)CCC(=O)F 347.1, C-Cl in CCl (chloromethane) 349.7
  formed: C-C in CCC(=O)O (propionic acid) 362.8, C-Cl in O=C(F)CCl 309.9